Computed reaction energies (gas phase, 298.15 K, machine-learned potential, ±0.8 kcal/mol)

reaction: type, reaction enthalpy (kcal/mol), ΔG (kcal/mol)
C=CC=C(C(=C)C)C(O)(C#N)C1CC1 → C=CC=C(C(=C)C)C(=O)C1CC1 + hydrogen cyanide (C#N): reverse of the addition of hydrogen cyanide to the carbonyl group, 4.9, -6.5
C=CC=C(C(=C)C)C(=O)C1CC1Cl + hydrogen chloride (Cl) → C=CC=C(C(=C)C)C(=O)C1CC1 + chlorine (ClCl): reverse of the chlorination of a saturated carbon, 27.6, 26.7
C=CC(O)C(C(=C)C)C(=O)C1CC1 → C=CC=C(C(=C)C)C(=O)C1CC1 + water (O): reverse of the addition of water to the C=C bond, 5.7, -5.7
C=C(C)C(=CC(Br)CBr)C(=O)C1CC1 → C=CC=C(C(=C)C)C(=O)C1CC1 + bromine (BrBr): reverse of the addition of bromine to the C=C bond, 25.3, 13.8
Cc1ccc(CC(Cl)S(C)=O)cc1 + hydrogen chloride (Cl) → Cc1ccc(CCS(C)=O)cc1 + chlorine (ClCl): reverse of the chlorination of a saturated carbon, 28.7, 27.7
Cc1ccc(CCS(C)=O)cc1[N+](=O)[O-] + water (O) → Cc1ccc(CCS(C)=O)cc1 + nitric acid (O[N+](=O)[O-]): reverse of the nitration of the aromatic ring with nitric acid, 29.2, 26.7
Cc1ccc(CCS(C)=O)c(Cl)c1 + hydrogen chloride (Cl) → Cc1ccc(CCS(C)=O)cc1 + chlorine (ClCl): reverse of the chlorination of the aromatic ring, 30.8, 30.0
CCS(C)=O + Cc1ccc(C)cc1 → Cc1ccc(CCS(C)=O)cc1 + methane (C): reverse of the exchange of groups with methane, -3.3, -0.5
C=CC(C=O)c1ccc([N+](=O)[O-])o1 + water (O) → C=CC(C=O)c1ccco1 + nitric acid (O[N+](=O)[O-]): reverse of the nitration of the aromatic ring with nitric acid, 25.1, 23.8
O=CC(CCCl)c1ccco1 → C=CC(C=O)c1ccco1 + hydrogen chloride (Cl): reverse of the addition of hydrogen chloride to the C=C bond, 17.8, 6.8
O=CC(CCO)c1ccco1 → C=CC(C=O)c1ccco1 + water (O): reverse of the addition of water to the C=C bond, 10.8, -1.1
CCC(C=O)c1ccco1 → C=CC(C=O)c1ccco1 + hydrogen ([H][H]): reverse of the hydrogenation of the C=C bond, 32.3, 23.7
C[Si](C)(C)CC(=O)C(Br)C(O)(Br)C(F)F → C[Si](C)(C)CC(=O)C=C(O)C(F)F + bromine (BrBr): reverse of the addition of bromine to the C=C bond, 17.1, 4.9
C[Si](C)(C)CC(=O)C(Cl)C(O)C(F)F → C[Si](C)(C)CC(=O)C=C(O)C(F)F + hydrogen chloride (Cl): reverse of the addition of hydrogen chloride to the C=C bond, 0.2, -10.7
C[Si](C)(C)CC(=O)CC(O)C(F)F → C[Si](C)(C)CC(=O)C=C(O)C(F)F + hydrogen ([H][H]): reverse of the hydrogenation of the C=C bond, 19.9, 11.3
C[Si](C)(C)CC(=O)CC(O)(Cl)C(F)F → C[Si](C)(C)CC(=O)C=C(O)C(F)F + hydrogen chloride (Cl): reverse of the addition of hydrogen chloride to the C=C bond, 9.0, -2.4